Relaxed molecules, calculated positions (Å). Atoms in the order of the SMILES, hydrogens last

N#C/C=C\CC=O

{"atoms": ["N", "C", "C", "C", "C", "C", "O", "H", "H", "H", "H", "H"],
 "positions": [[3.037, -0.384, -0.837], [2.129, 0.331, -0.759], [1.004, 1.208, -0.656], [-0.119, 0.848, -0.024], [-0.334, -0.472, 0.633], [-1.671, -1.085, 0.296], [-2.509, -0.544, -0.382], [1.101, 2.181, -1.115], [-0.939, 1.552, 0.009], [0.454, -1.186, 0.382], [-0.305, -0.367, 1.724], [-1.85, -2.083, 0.728]]}

Bonds of each atom but hydrogen, with their lengths:
N1: C2 1.158
C2: N1 1.158, C3 1.430
C3: C2 1.430, C4 1.338, H8 1.080
C4: C3 1.338, C5 1.490, H9 1.081
C5: C4 1.490, C6 1.509, H10 1.093, H11 1.096
C6: C5 1.509, O7 1.206, H12 1.102
O7: C6 1.206

CC(=O)CC(=O)N(C)CCO

{"atoms": ["C", "C", "O", "C", "C", "O", "N", "C", "C", "C", "O", "H", "H", "H", "H", "H", "H", "H", "H", "H", "H", "H", "H", "H"],
 "positions": [[-2.602, -2.193, -0.21], [-1.77, -1.004, -0.565], [-1.39, -0.783, -1.698], [-1.348, -0.087, 0.575], [0.044, -0.566, 0.961], [0.165, -1.685, 1.445], [1.105, 0.22, 0.658], [2.436, -0.326, 0.871], [1.058, 1.632, 0.295], [1.074, 1.9, -1.205], [-0.19, 1.761, -1.807], [-3.553, -1.858, 0.204], [-2.77, -2.815, -1.083], [-2.081, -2.748, 0.572], [-1.386, 0.938, 0.222], [-1.994, -0.225, 1.439], [3.079, -0.035, 0.041], [2.37, -1.405, 0.926], [2.867, 0.052, 1.8], [1.934, 2.096, 0.75], [0.184, 2.108, 0.732], [1.375, 2.936, -1.362], [1.823, 1.26, -1.684], [-0.433, 0.826, -1.877]]}

Bonds of each atom but hydrogen, with their lengths:
C1: C2 1.494, H12 1.090, H13 1.085, H14 1.091
C2: C1 1.494, O3 1.215, C4 1.523
O3: C2 1.215
C4: C2 1.523, C5 1.522, H15 1.085, H16 1.088
C5: C4 1.522, O6 1.225, N7 1.355
O6: C5 1.225
N7: C5 1.355, C8 1.454, C9 1.459
C8: N7 1.454, H17 1.090, H18 1.082, H19 1.092
C9: N7 1.459, C10 1.524, H20 1.091, H21 1.087
C10: C9 1.524, O11 1.407, H22 1.090, H23 1.095
O11: C10 1.407, H24 0.969

CC(=O)O[C@H](C[C@H]1CO1)c1ccc([N+](=O)[O-])cc1

{"atoms": ["C", "C", "O", "O", "C", "C", "C", "C", "O", "C", "C", "C", "C", "N", "O", "O", "C", "C", "H", "H", "H", "H", "H", "H", "H", "H", "H", "H", "H", "H", "H"],
 "positions": [[-2.552, 1.019, 3.167], [-2.229, 0.627, 1.757], [-2.739, 1.076, 0.766], [-1.253, -0.311, 1.73], [-0.829, -0.713, 0.415], [-0.098, -2.034, 0.608], [0.405, -2.578, -0.696], [0.258, -3.989, -1.041], [-0.611, -3.005, -1.61], [0.045, 0.344, -0.209], [-0.132, 0.694, -1.545], [0.702, 1.627, -2.146], [1.708, 2.199, -1.385], [2.597, 3.186, -2.011], [3.491, 3.658, -1.324], [2.392, 3.472, -3.18], [1.906, 1.877, -0.051], [1.064, 0.94, 0.534], [-2.719, 0.134, 3.774], [-3.427, 1.657, 3.17], [-1.704, 1.557, 3.589], [-1.709, -0.865, -0.208], [-0.788, -2.747, 1.062], [0.738, -1.885, 1.295], [1.207, -2.023, -1.171], [-0.217, -4.656, -0.332], [0.947, -4.446, -1.739], [-0.931, 0.239, -2.114], [0.581, 1.916, -3.178], [2.701, 2.352, 0.502], [1.195, 0.677, 1.573]]}

Bonds of each atom but hydrogen, with their lengths:
C1: C2 1.499, H19 1.086, H20 1.083, H21 1.089
C2: C1 1.499, O3 1.202, O4 1.354
O3: C2 1.202
O4: C2 1.354, C5 1.439
C5: O4 1.439, C6 1.522, C10 1.507, H22 1.089
C6: C5 1.522, C7 1.500, H23 1.091, H24 1.092
C7: C6 1.500, C8 1.460, O9 1.432, H25 1.085
C8: C7 1.460, O9 1.431, H26 1.083, H27 1.082
O9: C7 1.432, C8 1.431
C10: C5 1.507, C11 1.392, C18 1.395
C11: C10 1.392, C12 1.388, H28 1.081
C12: C11 1.388, C13 1.385, H29 1.079
C13: C12 1.385, N14 1.468, C17 1.387
N14: C13 1.468, O15 1.222, O16 1.221
O15: N14 1.222
O16: N14 1.221
C17: C13 1.387, C18 1.389, H30 1.079
C18: C10 1.395, C17 1.389, H31 1.080

C[S@](=O)[C@H](CC(C)(C)C)C(=O)O

{"atoms": ["C", "S", "O", "C", "C", "C", "C", "C", "C", "C", "O", "O", "H", "H", "H", "H", "H", "H", "H", "H", "H", "H", "H", "H", "H", "H", "H", "H"],
 "positions": [[-1.237, -3.528, -0.452], [-0.094, -2.387, -1.23], [1.283, -2.822, -0.829], [-0.449, -0.92, -0.206], [0.478, 0.189, -0.717], [0.302, 1.586, -0.095], [1.053, 2.564, -0.999], [-1.173, 1.98, -0.044], [0.908, 1.659, 1.306], [-0.296, -1.255, 1.269], [-1.145, -0.976, 2.074], [0.837, -1.867, 1.613], [-0.983, -3.648, 0.599], [-1.133, -4.475, -0.975], [-2.25, -3.145, -0.569], [-1.495, -0.672, -0.385], [0.302, 0.269, -1.794], [1.515, -0.131, -0.594], [0.632, 2.573, -2.005], [0.992, 3.576, -0.596], [2.108, 2.294, -1.074], [-1.271, 3.015, 0.284], [-1.729, 1.357, 0.658], [-1.636, 1.898, -1.03], [1.955, 1.355, 1.292], [0.378, 1.035, 2.022], [0.862, 2.685, 1.673], [1.289, -2.206, 0.805]]}

Bonds of each atom but hydrogen, with their lengths:
C1: S2 1.793, H13 1.088, H14 1.087, H15 1.089
S2: C1 1.793, O3 1.499, C4 1.824
O3: S2 1.499
C4: S2 1.824, C5 1.533, C10 1.520, H16 1.090
C5: C4 1.533, C6 1.539, H17 1.094, H18 1.092
C6: C5 1.539, C7 1.529, C8 1.528, C9 1.528
C7: C6 1.529, H19 1.091, H20 1.091, H21 1.092
C8: C6 1.528, H22 1.090, H23 1.091, H24 1.092
C9: C6 1.528, H25 1.090, H26 1.088, H27 1.091
C10: C4 1.520, O11 1.203, O12 1.333
O11: C10 1.203
O12: C10 1.333, H28 0.986

COC[C@H](F)Cc1ccco1

{"atoms": ["C", "O", "C", "C", "F", "C", "C", "C", "C", "C", "O", "H", "H", "H", "H", "H", "H", "H", "H", "H", "H", "H"],
 "positions": [[-1.687, -2.165, 1.575], [-0.681, -1.171, 1.524], [-1.154, 0.098, 1.139], [-1.39, 0.255, -0.35], [-2.56, -0.421, -0.711], [-0.258, -0.291, -1.204], [1.001, 0.468, -1.005], [2.152, 0.213, -0.334], [2.977, 1.375, -0.487], [2.261, 2.246, -1.236], [1.051, 1.716, -1.562], [-2.04, -2.439, 0.58], [-1.245, -3.031, 2.056], [-2.543, -1.822, 2.164], [-2.082, 0.342, 1.668], [-0.387, 0.813, 1.434], [-1.559, 1.311, -0.568], [-0.564, -0.245, -2.249], [-0.086, -1.332, -0.938], [2.372, -0.687, 0.211], [3.965, 1.533, -0.095], [2.458, 3.231, -1.613]]}

Bonds of each atom but hydrogen, with their lengths:
C1: O2 1.415, H12 1.091, H13 1.085, H14 1.094
O2: C1 1.415, C3 1.408
C3: O2 1.408, C4 1.516, H15 1.096, H16 1.089
C4: C3 1.516, F5 1.399, C6 1.519, H17 1.091
F5: C4 1.399
C6: C4 1.519, C7 1.483, H18 1.090, H19 1.088
C7: C6 1.483, C8 1.356, O11 1.368
C8: C7 1.356, C9 1.433, H20 1.075
C9: C8 1.433, C10 1.354, H21 1.075
C10: C9 1.354, O11 1.361, H22 1.073
O11: C7 1.368, C10 1.361

C#CCC/C=C/C=O

{"atoms": ["C", "C", "C", "C", "C", "C", "C", "O", "H", "H", "H", "H", "H", "H", "H", "H"],
 "positions": [[-2.358, -2.071, 0.485], [-1.164, -1.973, 0.348], [0.281, -1.815, 0.202], [0.786, -0.488, 0.792], [0.186, 0.695, 0.109], [0.88, 1.657, -0.508], [0.185, 2.77, -1.162], [0.745, 3.673, -1.743], [-3.408, -2.175, 0.602], [0.543, -1.867, -0.855], [0.783, -2.644, 0.7], [1.872, -0.451, 0.713], [0.526, -0.462, 1.852], [-0.9, 0.757, 0.112], [1.962, 1.655, -0.552], [-0.917, 2.738, -1.093]]}

Bonds of each atom but hydrogen, with their lengths:
C1: C2 1.206, H9 1.062
C2: C1 1.206, C3 1.461
C3: C2 1.461, C4 1.538, H10 1.090, H11 1.090
C4: C3 1.538, C5 1.492, H12 1.089, H13 1.092
C5: C4 1.492, C6 1.337, H14 1.088
C6: C5 1.337, C7 1.466, H15 1.083
C7: C6 1.466, O8 1.211, H16 1.105
O8: C7 1.211